Reaction thermochemistry, computed (isolated molecules, 298.15 K, from a machine-learned potential, ±0.03 eV)

reaction: type, reaction enthalpy (eV)
CS(=O)(=O)C=NC(=O)CC#N + [H][H] → CS(=O)(=O)CNC(=O)CC#N: hydrogenation of the C=N bond, -1.839
CS(=O)(=O)C=NC(=O)CC(F)F + ClCl → CS(=O)(=O)C=NC(=O)CC(F)(F)Cl + Cl: chlorination of a saturated carbon, -1.189
CS(=O)(=O)C=NC(=O)CC(N)=O + [H][H] → CS(=O)(=O)CNC(=O)CC(N)=O: hydrogenation of the C=N bond, -1.864
CS(=O)(=O)C=NC(=O)CCC(=O)O + C → CCCC(=O)N=CS(C)(=O)=O + O=CO: exchange of groups with methane, 0.470